# Bonds broken and formed (computed, isolated molecules, 298.15 K, bond dissociation enthalpies in kJ/mol, machine-learned potential, ±1.8 kJ/mol)

CC1CCC1Br + C -> CC + BrC1CCC1; broken C-C in CC1CCC1Br 377, C-H in C 438; formed C-C in CC 377, C-H in BrC1CCC1 414; ΔH 815 - 791 = 24 kJ/mol